Reaction thermochemistry, computed (gas phase, 298.15 K, ±4 kJ/mol):

reaction	type	heat of reaction (kJ/mol)	ΔG (kJ/mol)
COc1ccc(C2C=CC=C2)cc1 + Cl = COc1ccc(C2C=CCC2Cl)cc1	addition of hydrogen chloride to the C=C bond	-50	-5
COc1ccc(C2C=CC=C2)cc1 + O = COc1ccc(C2C=CC(O)C2)cc1	addition of water to the C=C bond	-28	20
COc1ccc(C2C=CC=C2)cc1 + O = COc1ccc(C2C=CCC2O)cc1	addition of water to the C=C bond	-31	17
COc1ccc(C2C=CC=C2)cc1 + C=C = COc1ccc(C2C3C=CC2CC3)cc1	Diels-Alder reaction with ethylene	-108	-49
COc1ccc(C2C=CC=C2)cc1 + ClCl = ClCOc1ccc(C2C=CC=C2)cc1 + Cl	chlorination of a saturated carbon	-127	-124
COc1ccc(C2C=CC=C2)cc1 + Br = COc1ccc(C2C=CC(Br)C2)cc1	addition of hydrogen bromide to the C=C bond	-63	-17
COc1ccc(C2C=CC=C2)cc1 + Br = COc1ccc(C2C=CCC2Br)cc1	addition of hydrogen bromide to the C=C bond	-59	-13
COc1ccc(C2C=CC=C2)cc1 + ClCl = COc1ccc(C2C=CC=C2)c(Cl)c1 + Cl	chlorination of the aromatic ring	-123	-120
COC(=O)C1CC(Cc2ccccc2)CCC1=O + CO = COC(=O)C1CC(Cc2ccccc2)CCC1(O)OC	addition of methanol to the carbonyl group	-58	2
COC(=O)C1CC(Cc2ccccc2)CCC1=O + [H][H] = COC(=O)C1CC(Cc2ccccc2)CCC1O	hydrogenation of the C=O bond	-64	-26
COC(=O)C1CC(Cc2ccccc2)CCC1=O + ClCl = COC(=O)C1CC(Cc2ccccc2Cl)CCC1=O + Cl	chlorination of the aromatic ring	-127	-123
COC(=O)C1CC(Cc2ccccc2)CCC1=O + O[N+](=O)[O-] = COC(=O)C1CC(Cc2cccc([N+](=O)[O-])c2)CCC1=O + O	nitration of the aromatic ring with nitric acid	-126	-119
COC(=O)C1CC(Cc2ccccc2)CCC1=O + ClCl = COC(=O)C1CC(Cc2ccccc2)CC(Cl)C1=O + Cl	chlorination of a saturated carbon	-115	-111
COC(=O)C1CC(Cc2ccccc2)CCC1=O + O[N+](=O)[O-] = COC(=O)C1CC(Cc2ccccc2[N+](=O)[O-])CCC1=O + O	nitration of the aromatic ring with nitric acid	-120	-111
COC(=O)C1CC(Cc2ccccc2)CCC1=O + O = COC(=O)C1CC(Cc2ccccc2)CCC1(O)O	hydration of the carbonyl group	-46	7
COC(=O)C1CC(Cc2ccccc2)CCC1=O + CN = CN=C1CCC(Cc2ccccc2)CC1C(=O)OC + O	imine formation with methylamine	-3	1
CC(=O)NCC=Cc1ccccc1 + C = CC + O=CNCC=Cc1ccccc1	exchange of groups with methane	37	35
CC(=O)NCC=Cc1ccccc1 + Br = CC(=O)NCCC(Br)c1ccccc1	addition of hydrogen bromide to the C=C bond	-67	-20
CC(=O)NCC=Cc1ccccc1 + Cl = CC(=O)NCC(Cl)Cc1ccccc1	addition of hydrogen chloride to the C=C bond	-63	-17
CC(=O)NCC=Cc1ccccc1 + ClCl = CC(=O)NCC=Cc1ccccc1Cl + Cl	chlorination of the aromatic ring	-121	-118
CC(=O)NCC=Cc1ccccc1 + O = CC(=O)NCCC(O)c1ccccc1	addition of water to the C=C bond	-40	14
CC(=O)NCC=Cc1ccccc1 + BrBr = CC(=O)NCC(Br)C(Br)c1ccccc1	addition of bromine to the C=C bond	-112	-60
CC(=O)NCC=Cc1ccccc1 + ClCl = CC(=O)NC(Cl)C=Cc1ccccc1 + Cl	chlorination of a saturated carbon	-127	-124
CC(=O)NCC=Cc1ccccc1 + O[N+](=O)[O-] = CC(=O)NCC=Cc1ccccc1[N+](=O)[O-] + O	nitration of the aromatic ring with nitric acid	-115	-107
CSCC(=O)N(C)CC(C)=O + OO = CC(=O)CN(C)C(=O)CS(C)=O + O	oxidation of the sulfur atom with hydrogen peroxide	-220	-214
CSCC(=O)N(C)CC(C)=O + O = CSCC(=O)N(C)CC(C)(O)O	hydration of the carbonyl group	-32	20
CSCC(=O)N(C)CC(C)=O + C = CC(C)=O + CSCC(=O)N(C)C	exchange of groups with methane	20	4
CSCC(=O)N(C)CC(C)=O + [H][H] = CSCC(=O)N(C)CC(C)O	hydrogenation of the C=O bond	-65	-25
CSCC(=O)N(C)CC(C)=O + CN = CN=C(C)CN(C)C(=O)CSC + O	imine formation with methylamine	-2	0
CSCC(=O)N(C)CC(C)=O + NO = CSCC(=O)N(C)CC(C)=NO + O	oxime formation	-45	-41
CSCC(=O)N(C)CC(C)=O + ClCl = CSC(Cl)C(=O)N(C)CC(C)=O + Cl	chlorination of a saturated carbon	-104	-102
CSCC(=O)N(C)CC(C)=O + CO = COC(C)(O)CN(C)C(=O)CSC	addition of methanol to the carbonyl group	-47	11
CC#CCC(C(=O)O)c1ccc(C(F)(F)F)cc1 + O[N+](=O)[O-] = CC#CCC(C(=O)O)c1ccc(C(F)(F)F)c([N+](=O)[O-])c1 + O	nitration of the aromatic ring with nitric acid	-93	-85
CC#CCC(C(=O)O)c1ccc(C(F)(F)F)cc1 + ClCl = CC#CCC(C(=O)O)c1ccc(C(F)(F)F)cc1Cl + Cl	chlorination of the aromatic ring	-116	-112
CC#CCC(C(=O)O)c1ccc(C(F)(F)F)cc1 + ClCl = CC#CC(Cl)C(C(=O)O)c1ccc(C(F)(F)F)cc1 + Cl	chlorination of a saturated carbon	-112	-109
CC#CCC(C(=O)O)c1ccc(C(F)(F)F)cc1 + O[N+](=O)[O-] = CC#CCC(C(=O)O)c1ccc(C(F)(F)F)cc1[N+](=O)[O-] + O	nitration of the aromatic ring with nitric acid	-106	-95
CC#CCC(C(=O)O)c1ccc(C(F)(F)F)cc1 = CC#CCCc1ccc(C(F)(F)F)cc1 + O=C=O	loss of carbon dioxide	-30	-76
CC#CCC(C(=O)O)c1ccc(C(F)(F)F)cc1 + C = CC#CCC + O=C(O)Cc1ccc(C(F)(F)F)cc1	exchange of groups with methane	19	7
CC#CCC(C(=O)O)c1ccc(C(F)(F)F)cc1 + ClCl = CC#CCC(Cl)(C(=O)O)c1ccc(C(F)(F)F)cc1 + Cl	chlorination of a saturated carbon	-100	-95
CC#CCC(C(=O)O)c1ccc(C(F)(F)F)cc1 + [H][H] = CC=CCC(C(=O)O)c1ccc(C(F)(F)F)cc1	hydrogenation of the C#C bond to C=C	-163	-122
CC(=O)Nc1ccc2cc(C(N)=O)oc2c1 + O[N+](=O)[O-] = CC(=O)Nc1ccc2c([N+](=O)[O-])c(C(N)=O)oc2c1 + O	nitration of the aromatic ring with nitric acid	-92	-83
CC(=O)Nc1ccc2cc(C(N)=O)oc2c1 + ClCl = CC(=O)Nc1ccc2cc(C(N)=O)oc2c1Cl + Cl	chlorination of the aromatic ring	-115	-112
CC(=O)Nc1ccc2cc(C(N)=O)oc2c1 + O = CC(=O)O + NC(=O)c1cc2ccc(N)cc2o1	hydrolysis of the C(=O)-N bond	7	1
CC(=O)Nc1ccc2cc(C(N)=O)oc2c1 + C = CC + NC(=O)c1cc2ccc(NC=O)cc2o1	exchange of groups with methane	37	36
CC(=O)Nc1ccc2cc(C(N)=O)oc2c1 + O = CC(=O)Nc1ccc2cc(C(=O)O)oc2c1 + N	hydrolysis of the C(=O)-N bond	17	19
CC(=O)Nc1ccc2cc(C(N)=O)oc2c1 + ClCl = NC(=O)c1cc2ccc(NC(=O)CCl)cc2o1 + Cl	chlorination of a saturated carbon	-113	-107
CC(=O)Nc1ccc2cc(C(N)=O)oc2c1 + O[N+](=O)[O-] = CC(=O)Nc1cc([N+](=O)[O-])c2cc(C(N)=O)oc2c1 + O	nitration of the aromatic ring with nitric acid	-121	-115
CC(=O)Nc1ccc2cc(C(N)=O)oc2c1 + ClCl = CC(=O)Nc1cc2oc(C(N)=O)cc2cc1Cl + Cl	chlorination of the aromatic ring	-123	-121